## Bond dissociation enthalpies of COC(=O)Nc1cnnn1CSc1ccc(N)c([N+](=O)[O-])n1 (calculated, gas phase, 298.15 K, some bonds left out, ±3 kJ/mol)

{"bond": "C-O", "radicals_formed": "[CH3] + Nc1ccc(SCn2nncc2NC([O])=O)nc1[N+](=O)[O-]", "bond_dissociation_enthalpy_kj_per_mol": 371.6}
{"bond": "C-O", "radicals_formed": "C[O] + Nc1ccc(SCn2nncc2N[C]=O)nc1[N+](=O)[O-]", "bond_dissociation_enthalpy_kj_per_mol": 424.6}
{"bond": "C-N", "radicals_formed": "CO[C]=O + [NH]c1cnnn1CSc1ccc(N)c([N+](=O)[O-])n1", "bond_dissociation_enthalpy_kj_per_mol": 367.2}
{"bond": "C-N", "radicals_formed": "COC([NH])=O + Nc1ccc(SCn2[c]cnn2)nc1[N+](=O)[O-]", "bond_dissociation_enthalpy_kj_per_mol": 505.6}
{"bond": "C-N", "radicals_formed": "COC(=O)NC1=CN=N[N]1 + [CH2]Sc1ccc(N)c([N+](=O)[O-])n1", "bond_dissociation_enthalpy_kj_per_mol": 324.9}
{"bond": "C-S", "radicals_formed": "[CH2]n1nncc1NC(=O)OC + Nc1ccc([S])nc1[N+](=O)[O-]", "bond_dissociation_enthalpy_kj_per_mol": 299.7}
{"bond": "C-S", "radicals_formed": "COC(=O)Nc1cnnn1C[S] + Nc1cc[c]nc1[N+](=O)[O-]", "bond_dissociation_enthalpy_kj_per_mol": 389.4}
{"bond": "C-N", "radicals_formed": "COC(=O)Nc1cnnn1CSc1cc[c]c([N+](=O)[O-])n1 + [NH2]", "bond_dissociation_enthalpy_kj_per_mol": 462.4}
{"bond": "C-H", "radicals_formed": "[CH2]OC(=O)Nc1cnnn1CSc1ccc(N)c([N+](=O)[O-])n1 + [H]", "bond_dissociation_enthalpy_kj_per_mol": 416.6}
{"bond": "N-H", "radicals_formed": "COC(=O)[N]c1cnnn1CSc1ccc(N)c([N+](=O)[O-])n1 + [H]", "bond_dissociation_enthalpy_kj_per_mol": 395.8}
{"bond": "C-H", "radicals_formed": "COC(=O)Nc1[c]nnn1CSc1ccc(N)c([N+](=O)[O-])n1 + [H]", "bond_dissociation_enthalpy_kj_per_mol": 507.7}
{"bond": "C-H", "radicals_formed": "COC(=O)Nc1cnnn1[CH]Sc1ccc(N)c([N+](=O)[O-])n1 + [H]", "bond_dissociation_enthalpy_kj_per_mol": 399.3}
{"bond": "C-H", "radicals_formed": "COC(=O)Nc1cnnn1CSc1[c]cc(N)c([N+](=O)[O-])n1 + [H]", "bond_dissociation_enthalpy_kj_per_mol": 480.0}
{"bond": "C-H", "radicals_formed": "COC(=O)Nc1cnnn1CSc1c[c]c(N)c([N+](=O)[O-])n1 + [H]", "bond_dissociation_enthalpy_kj_per_mol": 475.8}
{"bond": "N-H", "radicals_formed": "COC(=O)Nc1cnnn1CSc1ccc([NH])c([N+](=O)[O-])n1 + [H]", "bond_dissociation_enthalpy_kj_per_mol": 400.0}